# Computed electron affinities of radicals (isolated molecules, 298.15 K, machine-learned potential, ±0.5 kcal/mol)

radical: anion | electron affinity (kcal/mol)
[CH2]C(=O)c1ccc(N)[nH]1: [CH2-]C(=O)c1ccc(N)[nH]1 | 43.7
CC(=O)c1ccc([NH])[nH]1: CC(=O)c1ccc([NH-])[nH]1 | 43.7
[CH2]C(=O)Nc1cccnc1Cl: [CH2-]C(=O)Nc1cccnc1Cl | 51.5
CC(=O)[N]c1cccnc1Cl: CC(=O)[N-]c1cccnc1Cl | 71.7
[C]#CC(O)C(=O)OCC=O: [C-]#CC(O)C(=O)OCC=O | 85.3
C#C[C](O)C(=O)OCC=O: C#C[C-](O)C(=O)OCC=O | 46.3
C#CC([O])C(=O)OCC=O: C#CC([O-])C(=O)OCC=O | 69.8
C#CC(O)C(=O)O[CH]C=O: C#CC(O)C(=O)O[CH-]C=O | 53.9